## Enthalpies of isomers (calculated, isolated molecules, 298.15 K, from a machine-learned potential, ±0.9 kJ/mol)

### C8H14S2

isomer: ΔH relative to the lowest isomer listed (kJ/mol)
C1CC[C@@H]2CSS[C@H]2CC1: 0.0
C1CC[C@@H]2CSS[C@@H]2CC1: 4.3

### C9H12O3

C=CC[C@@H]1CC[C@@H](C(=O)O)C1=O: 0.0
C=CC[C@@H]1CC[C@H](C(=O)O)C1=O: 2.1

### C12H15N3O4S

O=C(O[C@@H]1CO[C@@H]2CC[C@H](/C=N\O)[C@H]2C1)c1cnsn1: 0.0
O=C(O[C@@H]1CO[C@@H]2CC[C@H](/C=N/O)[C@H]2C1)c1cnsn1: 2.4
O=C(O[C@@H]1CO[C@H]2CC[C@@H](/C=N/O)[C@H]2C1)c1cnsn1: 2.8
O=C(O[C@@H]1CO[C@@H]2CC[C@H](/C=N\O)[C@@H]2C1)c1cnsn1: 4.7